A relaxed molecule: computed positions (Å); atoms in no particular order

atom x y z
H1 1.962 -1.289 1.089
C2 0.012 -0.541 0.540
H3 -0.248 0.940 -1.021
H4 -2.637 1.413 -0.544
O5 2.278 0.693 -1.289
C6 -0.677 0.672 -0.057
N7 2.076 -0.401 -0.782
H8 -0.357 -0.694 1.555
H9 1.843 0.501 1.079
Cl10 -0.423 2.098 1.003
Cl11 -2.552 -0.781 -1.372
H12 -2.620 0.210 0.763
O13 2.244 -1.477 -1.333
H14 -0.251 -1.420 -0.049
C15 1.525 -0.422 0.605
C16 -2.176 0.498 -0.187

SMILES: O=[N+]([O-])CC[C@H](Cl)CCl